Computed positions (Å), a relaxed molecule. Atoms in the order of the SMILES, hydrogens last

# CS(=O)(=O)[C@@H](O)[C@H](O)CBr

{"atoms": ["C", "S", "O", "O", "C", "O", "C", "O", "C", "Br", "H", "H", "H", "H", "H", "H", "H", "H", "H"],
 "positions": [[-1.3, -2.19, -1.17], [-1.1, -0.45, -1.03], [-0.39, 0.01, -2.21], [-2.35, 0.15, -0.69], [0.02, -0.24, 0.37], [1.13, -1.08, 0.24], [0.43, 1.23, 0.41], [1.4, 1.47, -0.6], [1.13, 1.58, 1.71], [-0.1, 1.5, 3.2], [-1.94, -2.34, -2.03], [-0.33, -2.65, -1.31], [-1.79, -2.56, -0.27], [-0.54, -0.52, 1.26], [1.76, -0.59, -0.31], [-0.45, 1.86, 0.28], [0.97, 1.32, -1.45], [1.94, 0.9, 1.92], [1.5, 2.6, 1.67]]}

Bonds of each atom but hydrogen, with their lengths:
C1: S2 1.76, H11 1.08, H12 1.08, H13 1.09
S2: C1 1.76, O3 1.45, O4 1.43, C5 1.81
O3: S2 1.45
O4: S2 1.43
C5: S2 1.81, O6 1.40, C7 1.53, H14 1.09
O6: C5 1.40, H15 0.97
C7: C5 1.53, O8 1.42, C9 1.52, H16 1.09
O8: C7 1.42, H17 0.96
C9: C7 1.52, Br10 1.93, H18 1.08, H19 1.09
Br10: C9 1.93

Angles: C1–S2–O3 108°, C1–S2–O4 110°, C1–S2–C5 104°, O3–S2–O4 119°, O3–S2–C5 107°, O4–S2–C5 108°, S2–C5–O6 111°, S2–C5–C7 107°, O6–C5–C7 112°, C5–C7–O8 109°, C5–C7–C9 112°, O8–C7–C9 105°, C7–C9–Br10 111°

C5 [C@@H]: H14, O6, C7 clockwise seen from S2
C7 [C@H]: H16, O8, C9 anticlockwise seen from C5